Electron affinities of radicals (calculated, gas phase, 298.15 K, machine-learned potential, ±0.02 eV)

radical	anion	electron affinity (eV)
[C]#CCC1C=CC2=CC=CC21	[C-]#CCC1C=CC2=CC=CC21	3.073